**Heats of reaction, calculated (isolated molecules, 298.15 K, from a machine-learned potential, ±0.8 kcal/mol)**

reaction	ΔH (kcal/mol)	Gibbs energy of reaction (kcal/mol)	log10 K
CC(=O)c1ccc(N)nn1 + CN ⇌ CN=C(C)c1ccc(N)nn1 + O	-1.1	0.0	0.0
CC(=O)c1ccc(N)nn1 + ClCl ⇌ CC(=O)c1nnc(N)cc1Cl + Cl	-23.4	-22.7	16.6
CC(=O)c1ccc(N)nn1 + [H][H] ⇌ CC(O)c1ccc(N)nn1	-12.8	-3.6	2.6
CC(=O)c1ccc(N)nn1 + C ⇌ CC + Nc1ccc(C=O)nn1	10.0	9.5	-7.0
CC(=O)c1ccc(S(C)(=O)=O)nn1 + ClCl ⇌ CS(=O)(=O)c1ccc(C(=O)CCl)nn1 + Cl	-23.4	-22.6	16.5
CC(=O)c1ccc(S(C)(=O)=O)nn1 + ClCl ⇌ CC(=O)c1ccc(S(=O)(=O)CCl)nn1 + Cl	-22.6	-21.8	15.9
CC(=O)c1ccc(S(C)(=O)=O)nn1 + ClCl ⇌ CC(=O)c1cc(Cl)c(S(C)(=O)=O)nn1 + Cl	-24.5	-23.6	17.3
CC(=O)c1ccc(S(C)(=O)=O)nn1 + C#N ⇌ CC(O)(C#N)c1ccc(S(C)(=O)=O)nn1	-8.7	3.1	-2.3
CC(=O)c1ccc(S)nn1 + O ⇌ CC(O)(O)c1ccc(S)nn1	-4.4	7.6	-5.6
CC(=O)c1ccc(S)nn1 + CN ⇌ CN=C(C)c1ccc(S)nn1 + O	-2.0	-0.9	0.7
CC(=O)c1ccc(S)nn1 + ClCl ⇌ CC(=O)c1nnc(S)cc1Cl + Cl	-23.0	-22.3	16.4
CC(=O)c1ccc(S)nn1 + CO ⇌ COC(C)(O)c1ccc(S)nn1	-7.6	5.9	-4.3
CC(C)(C)c1ccc(C#N)nn1 + C ⇌ C#N + Cc1ccc(C(C)(C)C)nn1	3.3	2.2	-1.6
CC(C)(C)c1ccc(C#N)nn1 + O[N+](=O)[O-] ⇌ CC(C)(C)c1nnc(C#N)cc1[N+](=O)[O-] + O	-18.1	-16.8	12.3
CC(C)(C)c1ccc(C#N)nn1 + ClCl ⇌ CC(C)(C)c1cc(Cl)c(C#N)nn1 + Cl	-27.0	-26.3	19.3
CC(C)(C)c1ccc(C#N)nn1 + ClCl ⇌ CC(C)(CCl)c1ccc(C#N)nn1 + Cl	-28.8	-28.0	20.6
CC(C)(C)c1ccc(C(C)(C)C)nn1 + O[N+](=O)[O-] ⇌ CC(C)(C)c1cc([N+](=O)[O-])c(C(C)(C)C)nn1 + O	-21.6	-20.5	15.1
CC(C)(C)c1ccc(C(C)(C)C)nn1 + ClCl ⇌ CC(C)(C)c1cc(Cl)c(C(C)(C)C)nn1 + Cl	-25.8	-25.4	18.6
CC(C)(C)c1ccc(C(C)(C)C)nn1 + C ⇌ CC(C)C + Cc1ccc(C(C)(C)C)nn1	3.9	0.6	-0.5
CC(C)(C)c1ccc(C(C)(C)C)nn1 + ClCl ⇌ CC(C)(C)c1ccc(C(C)(C)CCl)nn1 + Cl	-29.3	-28.9	21.2
CC(C)(C)c1ccc(C(F)(F)F)nn1 + C ⇌ Cc1ccc(C(C)(C)C)nn1 + FC(F)F	0.5	-1.9	1.4
CC(C)(C)c1ccc(C(F)(F)F)nn1 + ClCl ⇌ CC(C)(C)c1nnc(C(F)(F)F)cc1Cl + Cl	-24.8	-24.0	17.6
CC(C)(C)c1ccc(C(F)(F)F)nn1 + O[N+](=O)[O-] ⇌ CC(C)(C)c1nnc(C(F)(F)F)cc1[N+](=O)[O-] + O	-19.3	-17.7	13.0
CC(C)(C)c1ccc(C(F)(F)F)nn1 + O[N+](=O)[O-] ⇌ CC(C)(C)c1cc([N+](=O)[O-])c(C(F)(F)F)nn1 + O	-19.5	-17.8	13.0